Computed bonds broken and formed (gas phase, 298.15 K, bond dissociation enthalpies in kcal/mol, from a machine-learned potential, ±0.5 kcal/mol)

OCc1nc[nH]n1 + O (water) -> OCO + c1nc[nH]n1: ΔH 8.7 kcal/mol
  broken: C-C in OCc1nc[nH]n1 107.8, O-H in O (water) 118.6
  formed: C-O in OCO 98.7, C-H in c1nc[nH]n1 119.0

OCc1ncc(Cl)s1 + CCl (chloromethane) -> Cc1ncc(Cl)s1 + OCCl: ΔH -3.9 kcal/mol
  broken: C-C in OCc1ncc(Cl)s1 99.8, C-Cl in CCl (chloromethane) 83.6
  formed: C-C in Cc1ncc(Cl)s1 104.1, C-Cl in OCCl 83.2